Calculated bonds broken and formed (isolated molecules, 298.15 K, bond dissociation enthalpies in kJ/mol, from a machine-learned potential, ±2 kJ/mol):

O=NC(O)C[SiH3] + N (ammonia) → NC(O)N=O + C[SiH3]; broken C-C in O=NC(O)C[SiH3] 256.6, N-H in N (ammonia) 448.6; formed C-N in NC(O)N=O 265.0, C-H in C[SiH3] 424.6; ΔH 705.2 - 689.6 = 15.6 kJ/mol

CC(=O)Nc1cc(C(C)=O)cc(C(F)(F)F)n1 + [H][H] (hydrogen) → CC(N)=O (acetamide) + CC(=O)c1ccnc(C(F)(F)F)c1; broken N-C in CC(=O)Nc1cc(C(C)=O)cc(C(F)(F)F)n1 472.4, H-H in [H][H] (hydrogen) 435.4; formed N-H in CC(N)=O (acetamide) 466.9, C-H in CC(=O)c1ccnc(C(F)(F)F)c1 451.9; ΔH 907.8 - 918.8 = -11.0 kJ/mol

CC(C)(C)CC=CC#N + BrBr (bromine) → N#CC=CCBr + CC(C)(C)Br; broken C-C in CC(C)(C)CC=CC#N 296.2, Br-Br in BrBr (bromine) 192.5; formed C-Br in N#CC=CCBr 219.7, C-Br in CC(C)(C)Br 297.3; ΔH 488.7 - 517.0 = -28.3 kJ/mol